## Effects of one substituent (calculated, gas phase, 298.15 K, machine-learned potential, ±2 kJ/mol)

### Bond dissociation enthalpy

substituent: molecule; product; bond dissociation enthalpy (kJ/mol)
cyclobutyl: COC([SiH3])(CC1CCC1)OC; CO[C]([SiH3])OC + [CH2]C1CCC1; 333
2-hydroxyethyl: COC([SiH3])(CCCO)OC; CO[C]([SiH3])OC + [CH2]CCO; 337
cyano: COC([SiH3])(CC#N)OC; CO[C]([SiH3])OC + [CH2]C#N; 306
methoxycarbonyl: COC(=O)CC([SiH3])(OC)OC; [CH2]C(=O)OC + CO[C]([SiH3])OC; 321
methoxymethyl: COCCC([SiH3])(OC)OC; [CH2]COC + CO[C]([SiH3])OC; 340
H: COC(C)([SiH3])OC; CO[C]([SiH3])OC + [CH3]; 340

methoxy: COC(=O)CC(=O)c1ccccc1; [CH2]C(=O)OC + O=[C]c1ccccc1; 329
dimethylphosphino: CP(C)C(=O)CC(=O)c1ccccc1; [CH2]C(=O)P(C)C + O=[C]c1ccccc1; 327
mercapto: O=C(S)CC(=O)c1ccccc1; [CH2]C(=O)S + O=[C]c1ccccc1; 326
H: O=CCC(=O)c1ccccc1; [CH2]C=O + O=[C]c1ccccc1; 316
methyl: CC(=O)CC(=O)c1ccccc1; [CH2]C(C)=O + O=[C]c1ccccc1; 326
phenyl: O=C(CC(=O)c1ccccc1)c1ccccc1; O=[C]c1ccccc1 + [CH2]C(=O)c1ccccc1; 328

### Proton affinity

substituent: molecule; product; proton affinity (kJ/mol)
methyl: CSc1csc(C)n1; CSc1csc(C)[nH+]1; 931
ethynyl: C#Cc1nc(SC)cs1; C#Cc1[nH+]c(SC)cs1; 917
acetamido: CSc1csc(NC(C)=O)n1; CSc1csc(NC(C)=O)[nH+]1; 940
hydroxy: CSc1csc(O)n1; CSc1csc(O)[nH+]1; 903
cyclopropyl: CSc1csc(C2CC2)n1; CSc1csc(C2CC2)[nH+]1; 936
mercapto: CSc1csc(S)n1; CSc1csc(S)[nH+]1; 913
isopropyl: CSc1csc(C(C)C)n1; CSc1csc(C(C)C)[nH+]1; 939
formyl: CSc1csc(C=O)n1; CSc1csc(C=O)[nH+]1; 889
fluoro: CSc1csc(F)n1; CSc1csc(F)[nH+]1; 873
acetoxy: CSc1csc(OC(C)=O)n1; CSc1csc(OC(C)=O)[nH+]1; 930
methylsulfonyl: CSc1csc(S(C)(=O)=O)n1; CSc1csc(S(C)(=O)=O)[nH+]1; 886
cyano: CSc1csc(C#N)n1; CSc1csc(C#N)[nH+]1; 859